Conformers of C/C(=C\CC(=O)O)c1ccc(C(F)(F)F)cc1 (computed, gas phase, atoms numbered as in the SMILES, hydrogens last, ±0.004 eV)

| conformer | shape | ΔE (eV) |
| --- | --- | --- |
| 1 | C2-C3-C4-C5 135°; C3-C4-C5-O6 6°; C4-C5-O7-H24 -179°; C1-C2-C8-C9 33°; C10-C11-C12-F13 35° | 0.000 |
| 2 | C2-C3-C4-C5 87°; C3-C4-C5-O6 -108°; C4-C5-O7-H24 -178°; C1-C2-C8-C9 31°; C10-C11-C12-F13 -135° | 0.015 |
| 3 | C2-C3-C4-C5 -103°; C3-C4-C5-O6 117°; C4-C5-O7-H24 179°; C1-C2-C8-C9 146°; C10-C11-C12-F13 -156° | 0.021 |
| 4 | C2-C3-C4-C5 -102°; C3-C4-C5-O6 -85°; C4-C5-O7-H24 -177°; C1-C2-C8-C9 146°; C10-C11-C12-F13 145° | 0.027 |
| 5 | C2-C3-C4-C5 -111°; C3-C4-C5-O6 3°; C4-C5-O7-H24 -180°; C1-C2-C8-C9 -146°; C10-C11-C12-F13 98° | 0.034 |